**Bond dissociation enthalpies, computed (isolated molecules, 298.15 K, machine-learned potential, ±0.02 eV)**

**N#CC(O)CCO**

bond: radicals formed | bond dissociation enthalpy (eV)
- C-C: [C]#N + O[CH]CCO | 4.916
- O-H: N#CC([O])CCO + [H] (hydrogen atom) | 4.725
- O-H: N#CC(O)CC[O] + [H] (hydrogen atom) | 4.628
- C-H: N#CC(O)[CH]CO + [H] (hydrogen atom) | 4.404
- C-O: [CH2]CC(O)C#N + [OH] (hydroxyl radical) | 4.185
- C-H: N#CC(O)C[CH]O + [H] (hydrogen atom) | 4.160
- C-C: [CH2]C(O)C#N + [CH2]O | 3.956
- C-O: N#C[CH]CCO + [OH] (hydroxyl radical) | 3.780
- C-H: N#C[C](O)CCO + [H] (hydrogen atom) | 3.720
- C-C: N#C[CH]O + [CH2]CO | 3.529

**N#CC(O)CCl**

- O-H: N#CC([O])CCl + [H] (hydrogen atom) | 4.790
- C-C: [C]#N + O[CH]CCl | 4.774
- C-H: N#CC(O)[CH]Cl + [H] (hydrogen atom) | 4.328
- C-H: N#C[C](O)CCl + [H] (hydrogen atom) | 3.758
- C-O: N#C[CH]CCl + [OH] (hydroxyl radical) | 3.724
- C-Cl: [CH2]C(O)C#N + [Cl] (chlorine atom) | 3.682
- C-C: N#C[CH]O + [CH2]Cl | 3.284

**N#CC(O)COc1ccccc1**

- C-H: N#CC(O)COc1cc[c]cc1 + [H] (hydrogen atom) | 4.937
- C-H: N#CC(O)COc1c[c]ccc1 + [H] (hydrogen atom) | 4.888
- C-H: N#CC(O)COc1[c]cccc1 + [H] (hydrogen atom) | 4.885
- C-C: [C]#N + O[CH]COc1ccccc1 | 4.872
- O-H: N#CC([O])COc1ccccc1 + [H] (hydrogen atom) | 4.757
- C-O: N#CC(O)C[O] + [c]1ccccc1 (phenyl radical) | 4.436
- C-H: N#CC(O)[CH]Oc1ccccc1 + [H] (hydrogen atom) | 4.224
- C-H: N#C[C](O)COc1ccccc1 + [H] (hydrogen atom) | 3.776
- C-O: N#C[CH]COc1ccccc1 + [OH] (hydroxyl radical) | 3.743
- C-C: N#C[CH]O + [CH2]Oc1ccccc1 | 3.296
- C-O: [CH2]C(O)C#N + [O]c1ccccc1 (phenoxy radical) | 2.957

**N#CC(O)CS**

- C-C: [C]#N + O[CH]CS | 4.874
- O-H: N#CC([O])CS + [H] (hydrogen atom) | 4.783
- C-H: N#CC(O)[CH]S + [H] (hydrogen atom) | 4.163
- S-H: N#CC(O)C[S] + [H] (hydrogen atom) | 3.835
- C-H: N#C[C](O)CS + [H] (hydrogen atom) | 3.773
- C-O: N#C[CH]CS + [OH] (hydroxyl radical) | 3.744
- C-S: [CH2]C(O)C#N + [SH] (sulfanyl radical) | 3.376
- C-C: N#C[CH]O + [CH2]S | 3.190

**N#CC(O)Cc1ccc(Cl)cc1**

- C-H: N#CC(O)Cc1c[c]c(Cl)cc1 + [H] (hydrogen atom) | 4.976
- C-C: [C]#N + O[CH]Cc1ccc(Cl)cc1 | 4.939
- C-H: N#CC(O)Cc1[c]cc(Cl)cc1 + [H] (hydrogen atom) | 4.924
- O-H: N#CC([O])Cc1ccc(Cl)cc1 + [H] (hydrogen atom) | 4.725
- C-C: [CH2]C(O)C#N + Clc1cc[c]cc1 | 4.603
- C-Cl: N#CC(O)Cc1cc[c]cc1 + [Cl] (chlorine atom) | 4.201
- C-H: N#CC(O)[CH]c1ccc(Cl)cc1 + [H] (hydrogen atom) | 3.940
- C-H: N#C[C](O)Cc1ccc(Cl)cc1 + [H] (hydrogen atom) | 3.780
- C-O: N#C[CH]Cc1ccc(Cl)cc1 + [OH] (hydroxyl radical) | 3.747
- C-C: N#C[CH]O + [CH2]c1ccc(Cl)cc1 | 2.902

**N#CCC(O)(C#N)CBr**

- C-C: [C]#N + [CH2]C(O)(C#N)CBr | 5.161
- O-H: N#CCC([O])(C#N)CBr + [H] (hydrogen atom) | 4.824
- C-C: N#CC[C](O)CBr + [C]#N | 4.564
- C-H: N#CCC(O)(C#N)[CH]Br + [H] (hydrogen atom) | 4.376
- C-H: N#C[CH]C(O)(C#N)CBr + [H] (hydrogen atom) | 4.157
- C-O: N#CC[C](C#N)CBr + [OH] (hydroxyl radical) | 3.688
- C-C: N#CC[C](O)C#N + [CH2]Br | 3.379
- C-Br: [CH2]C(O)(C#N)CC#N + [Br] (bromine atom) | 3.076
- C-C: [CH2]C#N + N#C[C](O)CBr | 2.931

**N#CCC(O)(C#N)COC(F)(F)F**

- C-F: N#CCC(O)(C#N)CO[C](F)F + [F] (fluorine atom) | 5.555
- C-C: [C]#N + [CH2]C(O)(C#N)COC(F)(F)F | 5.158
- O-H: N#CCC([O])(C#N)COC(F)(F)F + [H] (hydrogen atom) | 4.852
- C-C: N#CC[C](O)COC(F)(F)F + [C]#N | 4.722
- C-O: N#CCC(O)(C#N)C[O] + F[C](F)F | 4.452
- C-H: N#CCC(O)(C#N)[CH]OC(F)(F)F + [H] (hydrogen atom) | 4.375
- C-O: [CH2]C(O)(C#N)CC#N + [O]C(F)(F)F | 4.226
- C-H: N#C[CH]C(O)(C#N)COC(F)(F)F + [H] (hydrogen atom) | 4.191
- C-O: N#CC[C](C#N)COC(F)(F)F + [OH] (hydroxyl radical) | 3.777
- C-C: N#CC[C](O)C#N + [CH2]OC(F)(F)F | 3.363
- C-C: [CH2]C#N + N#C[C](O)COC(F)(F)F | 3.006

**N#CCC(O)(C#N)c1ccco1**

- C-H: N#CCC(O)(C#N)c1[c]cco1 + [H] (hydrogen atom) | 5.245
- C-H: N#CCC(O)(C#N)c1cc[c]o1 + [H] (hydrogen atom) | 5.233
- C-H: N#CCC(O)(C#N)c1c[c]co1 + [H] (hydrogen atom) | 5.223
- C-C: [C]#N + [CH2]C(O)(C#N)c1ccco1 | 5.201
- O-H: N#CCC([O])(C#N)c1ccco1 + [H] (hydrogen atom) | 4.735
- C-C: N#CC[C](O)C#N + [c]1ccco1 | 4.230
- C-H: N#C[CH]C(O)(C#N)c1ccco1 + [H] (hydrogen atom) | 4.213
- C-C: N#CC[C](O)c1ccco1 + [C]#N | 4.128
- C-O: N#CC[C](C#N)c1ccco1 + [OH] (hydroxyl radical) | 3.093
- C-C: [CH2]C#N + N#C[C](O)c1ccco1 | 2.461